Proton affinities, computed (isolated molecules, 298.15 K, machine-learned potential, ±1.8 kJ/mol)

Nc1csc(C=O)n1:

ion formed: atom; proton affinity (kJ/mol)
Nc1csc(C=O)[nH+]1: N; 891
Nc1csc(C=[OH+])n1: O; 859
[NH3+]c1csc(C=O)n1: N; 840

Nc1csc(F)n1:

Nc1csc(F)[nH+]1: N; 868

Nc1csc(N)n1:

Nc1csc(N)[nH+]1: N; 935
Nc1csc([NH3+])n1: N; 847

Nc1csc(O)n1:

Nc1csc(O)[nH+]1: N; 901
[NH3+]c1csc(O)n1: N; 866
Nc1csc([OH2+])n1: O; 701

Nc1csc(S)n1:

Nc1csc(S)[nH+]1: N; 910
Nc1csc([SH2+])n1: S; 769

Nc1cscn1:

Nc1csc[nH+]1: N; 910
[NH3+]c1cscn1: N; 863

Nc1nc(-c2ccccc2)cs1:

Nc1[nH+]c(-c2ccccc2)cs1: N; 945
[NH3+]c1nc(-c2ccccc2)cs1: N; 842

Nc1nc(Br)cs1:

Nc1[nH+]c(Br)cs1: N; 911
[NH3+]c1nc(Br)cs1: N; 816